# Reaction energies, calculated (isolated molecules, 298.15 K, ±0.02 eV)

reaction: type, heat of reaction (eV)
- C=CC(CCl)S(C)=O + [H][H] ⇌ CCC(CCl)S(C)=O: hydrogenation of the C=C bond, -1.289
- C=CC(CN)S(C)=O + [H][H] ⇌ CCC(CN)S(C)=O: hydrogenation of the C=C bond, -1.271